Enthalpies of isomers, calculated (gas phase, 298.15 K, ±1.2 kJ/mol):

C11H13NO3:

isomer: relative enthalpy (kJ/mol)
COc1ccc([C@@H]2COC(=O)[C@H]2N)cc1: 0.0
COc1ccc([C@@H]2COC(=O)[C@@H]2N)cc1: 1.3

C20H29NO2S:

N#C[C@@H]1CCCC[C@@H](C=O)[C@@H]1C[C@@H]1CC[C@]23CCCS[C@H]2OC[C@H]13: 0.0
N#C[C@@H]1CCCC[C@@H](C=O)[C@@H]1C[C@H]1CC[C@]23CCCS[C@@H]2OC[C@H]13: 8.0
N#C[C@@H]1CCCC[C@@H](C=O)[C@@H]1C[C@@H]1CC[C@@]23CCCS[C@H]2OC[C@@H]13: 16.4
N#C[C@@H]1CCCC[C@@H](C=O)[C@H]1C[C@H]1CC[C@@]23CCCS[C@@H]2OC[C@H]13: 41.6